Conformers, calculated (gas phase, atoms numbered as in the SMILES, hydrogens last, ±0.4 kJ/mol)

**C#CC/C(O)=C\C(=O)CC(=C)C**

conformer: shape | relative energy (kJ/mol)
1: C2-C3-C4-O5 -1°; C3-C4-O5-H16 1°; C4-C6-C7-O8 0°; C6-C7-C9-C10 63°; C7-C9-C10-C11 -118° | 0.00
2: C2-C3-C4-O5 0°; C3-C4-O5-H16 0°; C4-C6-C7-O8 1°; C6-C7-C9-C10 -70°; C7-C9-C10-C11 118° | 0.06
3: C2-C3-C4-O5 1°; C3-C4-O5-H16 -1°; C4-C6-C7-O8 -1°; C6-C7-C9-C10 178°; C7-C9-C10-C11 112° | 2.15

**C#CC/N=C/CN(C)C**

1: C2-C3-N4-C5 -118°; N4-C5-C6-N7 -127°; C5-C6-N7-C8 -168° | 0.00
2: C2-C3-N4-C5 118°; N4-C5-C6-N7 -130°; C5-C6-N7-C8 70° | 0.73
3: C2-C3-N4-C5 -118°; N4-C5-C6-N7 115°; C5-C6-N7-C8 65° | 9.01